Computed vibrations (isolated molecules, harmonic):

**COCc1cccc(/C=C\CCO)c1, C12H16O2**

Frequencies (harmonic, cm-1): 33, 44, 82, 89, 101, 125, 166, 198, 230, 244, 259, 321, 351, 390, 421, 451, 478, 482, 528, 578, 621, 674, 715, 744, 758, 810, 827, 916, 940, 964, 989, 993, 995, 1004, 1018, 1035, 1041, 1083, 1089, 1108, 1149, 1176, 1185, 1188, 1192, 1232, 1253, 1264, 1270, 1308, 1317, 1320, 1344, 1404, 1416, 1437, 1452, 1472, 1486, 1499, 1500, 1510, 1521, 1524, 1533, 1631, 1658, 1677, 2980, 3004, 3010, 3023, 3051, 3065, 3086, 3107, 3144, 3145, 3166, 3173, 3180, 3200, 3238, 3740
Zero-point energy: 676.6 kJ/mol
Entropy at 298.15 K (vibrations below 60 cm^-1 counted as 60): 493.1 J/(mol K)
Rotational constants (GHz): 0.712, 0.657, 0.357

**COC/C=C\C=C/C(F)(F)F, C7H9F3O**

Frequencies (harmonic, cm-1): 21, 37, 43, 106, 114, 190, 200, 245, 298, 320, 384, 454, 477, 509, 553, 600, 630, 729, 758, 805, 842, 947, 978, 990, 1008, 1021, 1107, 1155, 1176, 1185, 1193, 1226, 1248, 1285, 1296, 1322, 1376, 1416, 1476, 1481, 1496, 1501, 1517, 1652, 1706, 2998, 3022, 3061, 3088, 3147, 3162, 3187, 3197, 3222
Zero-point energy: 401.7 kJ/mol
Entropy at 298.15 K (vibrations below 60 cm^-1 counted as 60): 449.5 J/(mol K)
Rotational constants (GHz): 2.926, 0.396, 0.389

**Cc1ccc([SiH2]OCP(C)C)cc1, C10H17OPSi**

Frequencies (harmonic, cm-1): 10, 20, 30, 34, 71, 102, 122, 169, 186, 191, 208, 238, 257, 261, 314, 347, 381, 390, 405, 493, 627, 634, 652, 675, 720, 729, 733, 770, 780, 808, 814, 820, 842, 865, 911, 922, 944, 968, 972, 973, 992, 1009, 1042, 1064, 1102, 1129, 1141, 1211, 1245, 1275, 1297, 1310, 1321, 1343, 1345, 1417, 1422, 1463, 1470, 1473, 1482, 1485, 1497, 1497, 1541, 1602, 1652, 2222, 2270, 3000, 3031, 3035, 3040, 3053, 3107, 3122, 3124, 3125, 3130, 3130, 3156, 3161, 3176, 3179
Zero-point energy: 641.6 kJ/mol
Entropy at 298.15 K (vibrations below 60 cm^-1 counted as 60): 538.1 J/(mol K)
Rotational constants (GHz): 1.146, 0.300, 0.263